**Calculated acidities of O=CC=CC=CB(O)O (gas phase, 298.15 K, ±0.02 eV)**

| ion formed | atom | deprotonation enthalpy (eV) |
| --- | --- | --- |
| O=CC=CC=CB([O-])O | O | 14.923 |